Bond strengths, computed (gas phase, 298.15 K, some bonds left out, machine-learned potential, ±2 kJ/mol):

CC(=O)Oc1ccc2nc(C=O)[nH]c2c1:

bond	radicals formed	bond dissociation enthalpy (kJ/mol)
C-H	CC(=O)Oc1c[c]c2nc(C=O)[nH]c2c1 + hydrogen atom, [H]	482
C-H	CC(=O)Oc1[c]cc2nc(C=O)[nH]c2c1 + hydrogen atom, [H]	482
C-H	CC(=O)Oc1[c]c2[nH]c(C=O)nc2cc1 + hydrogen atom, [H]	477
C-C	CC(=O)Oc1ccc2n[c][nH]c2c1 + formyl radical, [CH]=O	435
N-H	CC(=O)Oc1ccc2c(c1)[N]C(C=O)=N2 + hydrogen atom, [H]	433
C-O	CC([O])=O + O=Cc1nc2cc[c]cc2[nH]1	418
C-H	[CH2]C(=O)Oc1ccc2nc(C=O)[nH]c2c1 + hydrogen atom, [H]	412
C-H	CC(=O)Oc1ccc2nc([C]=O)[nH]c2c1 + hydrogen atom, [H]	396
C-C	methyl radical, [CH3] + O=[C]Oc1ccc2nc(C=O)[nH]c2c1	391
C-O	acetyl radical, C[C]=O + [O]c1ccc2nc(C=O)[nH]c2c1	308

COC(=O)C(O)C=Cc1ccc(N)cc1:

bond	radicals formed	bond dissociation enthalpy (kJ/mol)
C-C	[CH]=CC(O)C(=O)OC + Nc1cc[c]cc1	497
C-H	COC(=O)C(O)C=Cc1c[c]c(N)cc1 + hydrogen atom, [H]	473
C-H	COC(=O)C(O)C=Cc1[c]cc(N)cc1 + hydrogen atom, [H]	468
C-H	COC(=O)C(O)[C]=Cc1ccc(N)cc1 + hydrogen atom, [H]	463
O-H	COC(=O)C([O])C=Cc1ccc(N)cc1 + hydrogen atom, [H]	462
C-N	COC(=O)C(O)C=Cc1cc[c]cc1 + amino radical, [NH2]	437
C-H	COC(=O)C(O)C=[C]c1ccc(N)cc1 + hydrogen atom, [H]	436
C-O	methoxy radical, C[O] + Nc1ccc(C=CC(O)[C]=O)cc1	427
C-H	[CH2]OC(=O)C(O)C=Cc1ccc(N)cc1 + hydrogen atom, [H]	419
N-H	COC(=O)C(O)C=Cc1ccc([NH])cc1 + hydrogen atom, [H]	371
C-C	COC(=O)[CH]O + [CH]=Cc1ccc(N)cc1	362
C-O	COC(=O)[CH]C=Cc1ccc(N)cc1 + hydroxyl radical, [OH]	303
C-C	CO[C]=O + Nc1ccc(C=C[CH]O)cc1	297
C-H	COC(=O)[C](O)C=Cc1ccc(N)cc1 + hydrogen atom, [H]	288

COC(=O)C(O)(C#N)CC(C)(C)C:

bond	radicals formed	bond dissociation enthalpy (kJ/mol)
O-H	COC(=O)C([O])(C#N)CC(C)(C)C + hydrogen atom, [H]	462
C-O	methoxy radical, C[O] + CC(C)(C)CC(O)([C]=O)C#N	431
C-H	[CH2]C(C)(C)CC(O)(C#N)C(=O)OC + hydrogen atom, [H]	428
C-H	[CH2]OC(=O)C(O)(C#N)CC(C)(C)C + hydrogen atom, [H]	421
C-H	COC(=O)C(O)(C#N)[CH]C(C)(C)C + hydrogen atom, [H]	418
C-C	COC(=O)[C](O)CC(C)(C)C + [C]#N	397
C-O	methyl radical, [CH3] + CC(C)(C)CC(O)(C#N)C([O])=O	385
C-C	[CH2]C(O)(C#N)C(=O)OC + tert-butyl radical, C[C](C)C	364
C-C	COC(=O)C(O)(C#N)C[C](C)C + methyl radical, [CH3]	351
C-O	COC(=O)[C](C#N)CC(C)(C)C + hydroxyl radical, [OH]	328
C-C	CO[C]=O + CC(C)(C)C[C](O)C#N	313
C-C	COC(=O)[C](O)C#N + [CH2]C(C)(C)C	291

COc1cc(NC(C)=O)[nH]n1:

bond	radicals formed	bond dissociation enthalpy (kJ/mol)
C-H	COc1[c]c(NC(C)=O)[nH]n1 + hydrogen atom, [H]	510
C-N	COc1c[c][nH]n1 + CC([NH])=O	495
C-O	methoxy radical, C[O] + CC(=O)Nc1c[c]n[nH]1	452
C-H	[CH2]Oc1cc(NC(C)=O)[nH]n1 + hydrogen atom, [H]	412
C-H	[CH2]C(=O)Nc1cc(OC)n[nH]1 + hydrogen atom, [H]	409
N-H	COC1=N[N]C(NC(C)=O)=C1 + hydrogen atom, [H]	391
N-H	COc1cc([N]C(C)=O)[nH]n1 + hydrogen atom, [H]	384
C-C	COc1cc(N[C]=O)[nH]n1 + methyl radical, [CH3]	380
C-N	COc1cc([NH])[nH]n1 + acetyl radical, C[C]=O	336
C-O	methyl radical, [CH3] + CC(=O)Nc1cc([O])n[nH]1	270

FC(F)(F)C1CCC(C2CC2)C1:

bond	radicals formed	bond dissociation enthalpy (kJ/mol)
C-F	fluorine atom, [F] + F[C](F)C1CCC(C2CC2)C1	536
C-H	FC(F)(F)C1CCC(C2[CH]C2)C1 + hydrogen atom, [H]	456
C-H	FC(F)(F)C1CCC([C]2CC2)C1 + hydrogen atom, [H]	446
C-C	F[C](F)F + [CH]1CCC(C2CC2)C1	416
C-H	FC(F)(F)C1C[CH]C(C2CC2)C1 + hydrogen atom, [H]	410
C-H	FC(F)(F)C1[CH]C(C2CC2)CC1 + hydrogen atom, [H]	410
C-H	FC(F)(F)[C]1CCC(C2CC2)C1 + hydrogen atom, [H]	409
C-H	FC(F)(F)C1[CH]CC(C2CC2)C1 + hydrogen atom, [H]	408
C-C	FC(F)(F)C1C[CH]CC1 + [CH]1CC1	403
C-H	FC(F)(F)C1CC[C](C2CC2)C1 + hydrogen atom, [H]	394

NC(CC(=O)O)Cc1ccccc1:

bond	radicals formed	bond dissociation enthalpy (kJ/mol)
C-H	NC(CC(=O)O)Cc1cc[c]cc1 + hydrogen atom, [H]	473
C-H	NC(CC(=O)O)Cc1c[c]ccc1 + hydrogen atom, [H]	472
C-H	NC(CC(=O)O)Cc1[c]cccc1 + hydrogen atom, [H]	471
O-H	NC(CC([O])=O)Cc1ccccc1 + hydrogen atom, [H]	462
C-O	NC(C[C]=O)Cc1ccccc1 + hydroxyl radical, [OH]	460
C-C	[CH2]C(N)CC(=O)O + phenyl radical, [c]1ccccc1	438
N-H	[NH]C(CC(=O)O)Cc1ccccc1 + hydrogen atom, [H]	427
C-H	NC([CH]C(=O)O)Cc1ccccc1 + hydrogen atom, [H]	404
C-C	[CH2]C(N)Cc1ccccc1 + O=[C]O	399
C-H	N[C](CC(=O)O)Cc1ccccc1 + hydrogen atom, [H]	384
C-H	NC([CH]c1ccccc1)CC(=O)O + hydrogen atom, [H]	378
C-N	amino radical, [NH2] + O=C(O)C[CH]Cc1ccccc1	370
C-C	N[CH]Cc1ccccc1 + [CH2]C(=O)O	340
C-C	N[CH]CC(=O)O + benzyl radical, [CH2]c1ccccc1	302